## Effects of one substituent, calculated (gas phase, 298.15 K, machine-learned potential, ±3 kJ/mol)

### Bond dissociation enthalpy

{"substituent": "phenyl", "molecule": "CC(C)Cc1ccccc1", "product": "CC(C)[CH]c1ccccc1 + [H]", "bond_dissociation_enthalpy_kj_per_mol": 371.0}
{"substituent": "methylthio", "molecule": "CSCC(C)C", "product": "CS[CH]C(C)C + [H]", "bond_dissociation_enthalpy_kj_per_mol": 389.4}
{"substituent": "cyano", "molecule": "CC(C)CC#N", "product": "CC(C)[CH]C#N + [H]", "bond_dissociation_enthalpy_kj_per_mol": 392.7}
{"substituent": "acetamido", "molecule": "CC(=O)NCC(C)C", "product": "CC(=O)N[CH]C(C)C + [H]", "bond_dissociation_enthalpy_kj_per_mol": 393.4}
{"substituent": "mercapto", "molecule": "CC(C)CS", "product": "CC(C)[CH]S + [H]", "bond_dissociation_enthalpy_kj_per_mol": 393.6}
{"substituent": "carboxy", "molecule": "CC(C)CC(=O)O", "product": "CC(C)[CH]C(=O)O + [H]", "bond_dissociation_enthalpy_kj_per_mol": 395.1}
{"substituent": "hydroxy", "molecule": "CC(C)CO", "product": "CC(C)[CH]O + [H]", "bond_dissociation_enthalpy_kj_per_mol": 398.5}
{"substituent": "methoxy", "molecule": "COCC(C)C", "product": "CO[CH]C(C)C + [H]", "bond_dissociation_enthalpy_kj_per_mol": 399.2}
{"substituent": "nitro", "molecule": "CC(C)C[N+](=O)[O-]", "product": "CC(C)[CH][N+](=O)[O-] + [H]", "bond_dissociation_enthalpy_kj_per_mol": 406.6}
{"substituent": "tert-butyl", "molecule": "CC(C)CC(C)(C)C", "product": "CC(C)[CH]C(C)(C)C + [H]", "bond_dissociation_enthalpy_kj_per_mol": 408.2}
{"substituent": "benzyl", "molecule": "CC(C)CCc1ccccc1", "product": "CC(C)[CH]Cc1ccccc1 + [H]", "bond_dissociation_enthalpy_kj_per_mol": 417.2}
{"substituent": "H", "molecule": "CC(C)C", "product": "[CH2]C(C)C + [H]", "bond_dissociation_enthalpy_kj_per_mol": 425.8}

### Oxime formation with NO

{"substituent": "amino", "molecule": "NCC(=O)C(=O)O", "product": "NCC(=NO)C(=O)O + O", "reaction_enthalpy_kj_per_mol": -59.6}
{"substituent": "4-fluorophenyl", "molecule": "O=C(O)C(=O)Cc1ccc(F)cc1", "product": "O=C(O)C(Cc1ccc(F)cc1)=NO + O", "reaction_enthalpy_kj_per_mol": -59.2}
{"substituent": "chloro", "molecule": "O=C(O)C(=O)CCl", "product": "O=C(O)C(CCl)=NO + O", "reaction_enthalpy_kj_per_mol": -58.9}
{"substituent": "oxiranyl", "molecule": "O=C(O)C(=O)CC1CO1", "product": "O=C(O)C(CC1CO1)=NO + O", "reaction_enthalpy_kj_per_mol": -57.7}
{"substituent": "H", "molecule": "CC(=O)C(=O)O", "product": "CC(=NO)C(=O)O + O", "reaction_enthalpy_kj_per_mol": -57.3}
{"substituent": "phenoxy", "molecule": "O=C(O)C(=O)COc1ccccc1", "product": "O=C(O)C(COc1ccccc1)=NO + O", "reaction_enthalpy_kj_per_mol": -56.7}
{"substituent": "silyl", "molecule": "O=C(O)C(=O)C[SiH3]", "product": "O=C(O)C(C[SiH3])=NO + O", "reaction_enthalpy_kj_per_mol": -56.1}
{"substituent": "propargyl", "molecule": "C#CCCC(=O)C(=O)O", "product": "C#CCCC(=NO)C(=O)O + O", "reaction_enthalpy_kj_per_mol": -55.6}
{"substituent": "hydroxymethyl", "molecule": "O=C(O)C(=O)CCO", "product": "O=C(O)C(CCO)=NO + O", "reaction_enthalpy_kj_per_mol": -53.5}
{"substituent": "fluoro", "molecule": "O=C(O)C(=O)CF", "product": "O=C(O)C(CF)=NO + O", "reaction_enthalpy_kj_per_mol": -53.2}
{"substituent": "carboxymethyl", "molecule": "O=C(O)CCC(=O)C(=O)O", "product": "O=C(O)CCC(=NO)C(=O)O + O", "reaction_enthalpy_kj_per_mol": -50.7}
{"substituent": "2-hydroxyethyl", "molecule": "O=C(O)C(=O)CCCO", "product": "O=C(O)C(CCCO)=NO + O", "reaction_enthalpy_kj_per_mol": -48.9}